Computed electron affinities of radicals (isolated molecules, 298.15 K, from a machine-learned potential, ±2 kJ/mol)

| radical | anion | electron affinity (kJ/mol) |
| --- | --- | --- |
| COC(=O)[C](C)CCC(C)(C)C | COC(=O)[C-](C)CCC(C)(C)C | 135 |
| C=CC(CCl)OC(=O)[CH]c1ccc(C)cc1 | C=CC(CCl)OC(=O)[CH-]c1ccc(C)cc1 | 215 |
| C=CC[N]C(=O)NCN(C)C | C=CC[N-]C(=O)NCN(C)C | 249 |
| C=CCNC(=O)[N]CN(C)C | C=CCNC(=O)[N-]CN(C)C | 250 |